Bonds broken and formed, computed (isolated molecules, 298.15 K, bond dissociation enthalpies in kcal/mol, ±0.5 kcal/mol):

N#CCN1C=CCC1 + chloromethane, CCl → CCC#N + ClN1C=CCC1: ΔH 15.9 kcal/mol
  broken: C-N in N#CCN1C=CCC1 57.1, C-Cl in chloromethane, CCl 83.6
  formed: C-C in CCC#N 83.7, N-Cl in ClN1C=CCC1 41.1

N#CN1C=CCC1 + chloromethane, CCl → methane, C + N#CN1C=CCC1Cl: ΔH -6.5 kcal/mol
  broken: H-C in N#CN1C=CCC1 92.3, C-Cl in chloromethane, CCl 83.6
  formed: H-C in methane, C 104.7, C-Cl in N#CN1C=CCC1Cl 77.7

O=CN1C=CCC1 + hydrogen peroxide, OO → ON1C=CCC1 + formic acid, O=CO: ΔH -26.2 kcal/mol
  broken: N-C in O=CN1C=CCC1 78.4, O-O in hydrogen peroxide, OO 50.1
  formed: N-O in ON1C=CCC1 45.5, C-O in formic acid, O=CO 109.2